Bonds broken and formed, computed (gas phase, 298.15 K, bond dissociation enthalpies in kJ/mol, from a machine-learned potential, ±2 kJ/mol)

O=C(CCO)CCCO + water (O) -> O=C(CCCO)CC(O)O + hydrogen ([H][H]): ΔH 39.4 kJ/mol
  broken: C-H in O=C(CCO)CCCO 394.2, O-H in water (O) 496.4
  formed: C-O in O=C(CCCO)CC(O)O 415.8, H-H in hydrogen ([H][H]) 435.4

O=C(CCO)CCc1ccccc1 + hydrogen fluoride (F) -> fluoromethylbenzene (FCc1ccccc1) + CC(=O)CCO: ΔH 55.5 kJ/mol
  broken: C-C in O=C(CCO)CCc1ccccc1 302.4, F-H in hydrogen fluoride (F) 570.3
  formed: C-F in fluoromethylbenzene (FCc1ccccc1) 414.0, C-H in CC(=O)CCO 403.2